Calculated isomers (gas phase, 298.15 K)

C11H17N (±0.9 kJ/mol):

| isomer | relative enthalpy (kJ/mol) |
| --- | --- |
| CC#CCN(C)/C=C/C1CCC1 | 0 |
| CC#CCN(C)/C=C\C1CCC1 | 17 |

C12H22N2O2 (±1.1 kJ/mol):

| isomer | relative enthalpy (kJ/mol) |
| --- | --- |
| C[C@H]1[C@H]2C[C@H]3CCN[C@H]3O[C@@H]2CC[C@H]1NO | 0 |
| C[C@H]1[C@H]2C[C@H]3CCN[C@H]3O[C@@H]2CC[C@@H]1NO | 13 |
| C[C@H]1[C@H]2C[C@H]3CCN[C@@H]3O[C@@H]2CC[C@H]1NO | 15 |
| C[C@H]1[C@H]2C[C@H]3CCN[C@H]3O[C@H]2CC[C@@H]1NO | 17 |

C6H10N2O4 (±0.9 kJ/mol):

| isomer | relative enthalpy (kJ/mol) |
| --- | --- |
| CC(=O)N[C@H]1C[C@H]([N+](=O)[O-])CO1 | 0 |
| CC(=O)N[C@H]1C[C@@H]([N+](=O)[O-])CO1 | 4 |

C9H16S (±0.8 kJ/mol):

| isomer | relative enthalpy (kJ/mol) |
| --- | --- |
| CS[C@H]1CC[C@@H](C2CC2)C1 | 0 |
| CS[C@H]1CC[C@H](C2CC2)C1 | 1 |

C8H15NO3S (±1 kJ/mol):

| isomer | relative enthalpy (kJ/mol) |
| --- | --- |
| C=C[C@H](CN)OC/C=C/S(C)(=O)=O | 0 |
| C=C[C@H](CN)OC/C=C\S(C)(=O)=O | 10 |

C7H10O3 (±0.8 kJ/mol):

| isomer | relative enthalpy (kJ/mol) |
| --- | --- |
| CO/C=C/[C@H]1C[C@@H]1C(=O)O | 0 |
| CO/C=C/[C@H]1C[C@H]1C(=O)O | 0 |
| CO/C=C\[C@H]1C[C@H]1C(=O)O | 6 |
| CO/C=C\[C@H]1C[C@@H]1C(=O)O | 8 |

C6H7ClN2O3 (±2 kJ/mol):

| isomer | relative enthalpy (kJ/mol) |
| --- | --- |
| NC(=O)[C@H]1C(=O)NC(=O)[C@@H]1CCl | 0 |
| COC(=O)C[C@H](Cl)c1ncno1 | 269 |
| CC(=O)CCOc1nc(Cl)no1 | 324 |

C12H12N2O2 (±1.1 kJ/mol):

| isomer | relative enthalpy (kJ/mol) |
| --- | --- |
| C#CCN(C)/C=C/c1ccc([N+](=O)[O-])cc1 | 0 |
| C#CCN(C)/C=C\c1ccc([N+](=O)[O-])cc1 | 19 |